## Geometry of O=S(=O)(Nc1ccccc1F)[C@H]1CCC[C@@H]2CCCC[C@@H]2O1, C16H22FNO3S (calculated, isolated molecules, Å, at the energy minimum)

Rotational constants (GHz): 0.506, 0.158, 0.150

44
C16H22FNO3S
S -1.497 -1.126 1.148
H 4.058 0.201 -1.691
C -4.028 3.172 0.909
C 1.606 -1.482 0.052
O -0.827 -1.776 2.231
C 1.730 -2.799 -0.697
O -2.209 -1.873 0.167
N -2.560 -0.087 1.872
C -4.750 1.515 -0.679
H 2.991 0.374 1.784
H 1.427 1.789 -0.421
C 3.262 -1.694 -2.361
H 0.672 0.346 2.151
H 0.808 -3.366 -0.568
H -5.311 3.588 -0.755
H 3.428 -1.494 -3.421
F -2.604 2.497 2.663
H -0.970 0.543 -0.396
C 1.628 1.529 0.620
O 0.484 -0.799 -0.548
H 3.691 -1.260 0.269
H 1.834 2.464 1.142
H 2.154 -3.522 -2.682
C 2.023 -2.565 -2.176
C 2.870 -0.638 -0.108
C -4.749 2.830 -0.230
H -4.051 -0.496 -0.337
C 2.867 0.641 0.730
C 0.386 0.893 1.251
C 3.141 -0.382 -1.590
C -3.299 0.861 1.130
H 1.395 -1.672 1.106
H 2.541 -3.375 -0.242
H -0.320 1.667 1.556
H 4.142 -2.237 -2.000
H -5.319 1.244 -1.557
C -4.042 0.529 -0.002
H -2.189 0.261 2.745
H 2.329 0.215 -2.012
H -4.006 4.181 1.295
C -3.316 2.185 1.557
H 3.747 1.227 0.455
H 1.162 -2.075 -2.633
C -0.329 -0.033 0.276